## Isomers (computed, isolated molecules, 298.15 K)

### C5H8S (±0.16 kcal/mol)

isomer: ΔH relative to the lowest isomer listed (kcal/mol)
C=C[C@@H]1C[C@@H]1S: 0.0
C=C[C@@H]1C[C@H]1S: 0.4

### C9H8N2 (±0.5 kcal/mol)

Cc1cnc2ccccc2n1: 0.0
C#CC1Cc2nccnc2C1: 47.9
C#C/C=C\c1cn[nH]c1C=C: 76.0
C(#CC1CC1)c1cccnn1: 89.2

### C15H19NO3 (±0.3 kcal/mol)

COC(=O)c1cccc(CO[C@@]23CCN[C@@H]2CC3)c1: 0.0
COC(=O)c1cccc(CO[C@@]23CCN[C@H]2CC3)c1: 24.0

### C5H8BClO4 (±0.2 kcal/mol)

O=C1OC[C@@H](B(O)O)[C@@H]1CCl: 0.0
O=C1OC[C@@H](B(O)O)[C@H]1CCl: 1.5

### C8H10Cl2Si (±0.5 kcal/mol)

ClC[SiH2]Cc1ccc(Cl)cc1: 0.0
ClCC[SiH2]c1ccc(Cl)cc1: 1.5
[SiH3]C[C@@H](Cl)c1ccc(Cl)cc1: 6.9

### C9H18F2N2O2S (±0.3 kcal/mol)

CN[C@@H]1CC[C@@H](S(N)(=O)=O)C[C@@H](C(F)F)C1: 0.0
CN[C@@H]1CC[C@@H](S(N)(=O)=O)C[C@H](C(F)F)C1: 0.1
CN[C@@H]1CC[C@H](S(N)(=O)=O)C[C@@H](C(F)F)C1: 0.5
CN[C@@H]1CC[C@H](S(N)(=O)=O)C[C@H](C(F)F)C1: 1.1

### C12H14F3NO (±0.3 kcal/mol)

Cc1ccc(/C=C/N(C)COC(F)(F)F)cc1: 0.0
Cc1ccc(/C=C\N(C)COC(F)(F)F)cc1: 3.9

### C13H8F3NO (±0.3 kcal/mol)

C=C/C=C(/C(=O)C#N)c1ccc(C(F)(F)F)cc1: 0.0
C=C/C=C(\C(=O)C#N)c1ccc(C(F)(F)F)cc1: 3.1